# Enthalpies of homolysis, calculated (gas phase, 298.15 K, some bonds left out, from a machine-learned potential, ±2 kJ/mol)

## CC(C)CC(C)Br

{"bond": "C-Br", "radicals_formed": "C[CH]CC(C)C + [Br]", "enthalpy_of_homolysis_kj_per_mol": 299.4}
{"bond": "C-C", "radicals_formed": "C[CH]C + [CH2]C(C)Br", "enthalpy_of_homolysis_kj_per_mol": 359.7}
{"bond": "C-C", "radicals_formed": "[CH3] + C[CH]CC(C)Br", "enthalpy_of_homolysis_kj_per_mol": 370.8}
{"bond": "C-C", "radicals_formed": "CC(C)C[CH]Br + [CH3]", "enthalpy_of_homolysis_kj_per_mol": 373.5}
{"bond": "C-C", "radicals_formed": "[CH2]C(C)C + C[CH]Br", "enthalpy_of_homolysis_kj_per_mol": 373.8}
{"bond": "C-H", "radicals_formed": "C[C](Br)CC(C)C + [H]", "enthalpy_of_homolysis_kj_per_mol": 405.8}
{"bond": "C-H", "radicals_formed": "C[C](C)CC(C)Br + [H]", "enthalpy_of_homolysis_kj_per_mol": 406.0}
{"bond": "C-H", "radicals_formed": "CC(C)[CH]C(C)Br + [H]", "enthalpy_of_homolysis_kj_per_mol": 407.8}
{"bond": "C-H", "radicals_formed": "[CH2]C(Br)CC(C)C + [H]", "enthalpy_of_homolysis_kj_per_mol": 417.4}
{"bond": "C-H", "radicals_formed": "[CH2]C(C)CC(C)Br + [H]", "enthalpy_of_homolysis_kj_per_mol": 425.8}

## CC(C)CC(C)C(=O)N=[N+]=[N-]

{"bond": "C-N", "radicals_formed": "CC(C)CC(C)[C]=O + [N]=[N+]=[N-]", "enthalpy_of_homolysis_kj_per_mol": 327.9}
{"bond": "C-C", "radicals_formed": "[CH2]C(C)C + C[CH]C(=O)N=[N+]=[N-]", "enthalpy_of_homolysis_kj_per_mol": 338.0}
{"bond": "C-C", "radicals_formed": "CC(C)C[CH]C(=O)N=[N+]=[N-] + [CH3]", "enthalpy_of_homolysis_kj_per_mol": 340.3}
{"bond": "C-C", "radicals_formed": "C[CH]C + [CH2]C(C)C(=O)N=[N+]=[N-]", "enthalpy_of_homolysis_kj_per_mol": 368.6}
{"bond": "C-H", "radicals_formed": "C[C](CC(C)C)C(=O)N=[N+]=[N-] + [H]", "enthalpy_of_homolysis_kj_per_mol": 369.7}
{"bond": "C-C", "radicals_formed": "[CH3] + C[CH]CC(C)C(=O)N=[N+]=[N-]", "enthalpy_of_homolysis_kj_per_mol": 369.7}
{"bond": "C-C", "radicals_formed": "C[CH]CC(C)C + [N-]=[N+]=N[C]=O", "enthalpy_of_homolysis_kj_per_mol": 371.1}
{"bond": "C-H", "radicals_formed": "C[C](C)CC(C)C(=O)N=[N+]=[N-] + [H]", "enthalpy_of_homolysis_kj_per_mol": 403.1}
{"bond": "C-H", "radicals_formed": "CC(C)[CH]C(C)C(=O)N=[N+]=[N-] + [H]", "enthalpy_of_homolysis_kj_per_mol": 417.1}
{"bond": "C-H", "radicals_formed": "[CH2]C(C)CC(C)C(=O)N=[N+]=[N-] + [H]", "enthalpy_of_homolysis_kj_per_mol": 425.9}
{"bond": "C-H", "radicals_formed": "[CH2]C(CC(C)C)C(=O)N=[N+]=[N-] + [H]", "enthalpy_of_homolysis_kj_per_mol": 427.2}

## CC(C)CC(C)C(=O)O

{"bond": "C-C", "radicals_formed": "[CH2]C(C)C + C[CH]C(=O)O", "enthalpy_of_homolysis_kj_per_mol": 341.9}
{"bond": "C-C", "radicals_formed": "CC(C)C[CH]C(=O)O + [CH3]", "enthalpy_of_homolysis_kj_per_mol": 344.1}
{"bond": "C-C", "radicals_formed": "C[CH]C + [CH2]C(C)C(=O)O", "enthalpy_of_homolysis_kj_per_mol": 368.5}
{"bond": "C-C", "radicals_formed": "[CH3] + C[CH]CC(C)C(=O)O", "enthalpy_of_homolysis_kj_per_mol": 369.7}
{"bond": "C-H", "radicals_formed": "C[C](CC(C)C)C(=O)O + [H]", "enthalpy_of_homolysis_kj_per_mol": 374.6}
{"bond": "C-C", "radicals_formed": "C[CH]CC(C)C + O=[C]O", "enthalpy_of_homolysis_kj_per_mol": 380.9}
{"bond": "C-H", "radicals_formed": "C[C](C)CC(C)C(=O)O + [H]", "enthalpy_of_homolysis_kj_per_mol": 403.8}
{"bond": "C-H", "radicals_formed": "CC(C)[CH]C(C)C(=O)O + [H]", "enthalpy_of_homolysis_kj_per_mol": 418.7}
{"bond": "C-H", "radicals_formed": "[CH2]C(C)CC(C)C(=O)O + [H]", "enthalpy_of_homolysis_kj_per_mol": 424.8}
{"bond": "C-H", "radicals_formed": "[CH2]C(CC(C)C)C(=O)O + [H]", "enthalpy_of_homolysis_kj_per_mol": 427.8}
{"bond": "C-O", "radicals_formed": "CC(C)CC(C)[C]=O + [OH]", "enthalpy_of_homolysis_kj_per_mol": 455.7}
{"bond": "O-H", "radicals_formed": "CC(C)CC(C)C([O])=O + [H]", "enthalpy_of_homolysis_kj_per_mol": 456.3}

## CC(C)CC(C)C(=O)OO

{"bond": "O-O", "radicals_formed": "CC(C)CC(C)C([O])=O + [OH]", "enthalpy_of_homolysis_kj_per_mol": 195.0}
{"bond": "C-C", "radicals_formed": "[CH2]C(C)C + C[CH]C(=O)OO", "enthalpy_of_homolysis_kj_per_mol": 347.0}
{"bond": "C-C", "radicals_formed": "CC(C)C[CH]C(=O)OO + [CH3]", "enthalpy_of_homolysis_kj_per_mol": 348.4}
{"bond": "C-O", "radicals_formed": "CC(C)CC(C)[C]=O + [O]O", "enthalpy_of_homolysis_kj_per_mol": 348.7}
{"bond": "C-C", "radicals_formed": "[CH3] + C[CH]CC(C)C(=O)OO", "enthalpy_of_homolysis_kj_per_mol": 369.9}
{"bond": "C-C", "radicals_formed": "C[CH]C + [CH2]C(C)C(=O)OO", "enthalpy_of_homolysis_kj_per_mol": 373.4}
{"bond": "C-H", "radicals_formed": "C[C](CC(C)C)C(=O)OO + [H]", "enthalpy_of_homolysis_kj_per_mol": 378.3}
{"bond": "C-H", "radicals_formed": "C[C](C)CC(C)C(=O)OO + [H]", "enthalpy_of_homolysis_kj_per_mol": 406.3}
{"bond": "O-H", "radicals_formed": "CC(C)CC(C)C(=O)O[O] + [H]", "enthalpy_of_homolysis_kj_per_mol": 409.8}
{"bond": "C-H", "radicals_formed": "CC(C)[CH]C(C)C(=O)OO + [H]", "enthalpy_of_homolysis_kj_per_mol": 419.3}
{"bond": "C-H", "radicals_formed": "[CH2]C(C)CC(C)C(=O)OO + [H]", "enthalpy_of_homolysis_kj_per_mol": 426.5}
{"bond": "C-H", "radicals_formed": "[CH2]C(CC(C)C)C(=O)OO + [H]", "enthalpy_of_homolysis_kj_per_mol": 429.4}